Enthalpies of homolysis of O=C(NCS)OCO, calculated (isolated molecules, 298.15 K, from a machine-learned potential, ±0.02 eV)

bond: radicals formed, enthalpy of homolysis (eV)
C-S: [CH2]NC(=O)OCO + sulfanyl radical ([SH]), 3.006
S-H: O=C(NC[S])OCO + hydrogen atom ([H]), 3.832
C-N: [NH]C(=O)OCO + [CH2]S, 3.979
C-H: O=C(N[CH]S)OCO + hydrogen atom ([H]), 4.012
C-O: [O]C(=O)NCS + [CH2]O, 4.114
C-H: O=C(NCS)O[CH]O + hydrogen atom ([H]), 4.258
C-O: O=[C]NCS + [O]CO, 4.346
C-O: [CH2]OC(=O)NCS + hydroxyl radical ([OH]), 4.393
C-N: O=[C]OCO + [NH]CS, 4.477
O-H: [O]COC(=O)NCS + hydrogen atom ([H]), 4.665
N-H: O=C([N]CS)OCO + hydrogen atom ([H]), 4.721